## Calculated isomers (isolated molecules, 298.15 K, ±1 kJ/mol)

### C8H9F3O2

isomer: ΔH relative to the lowest isomer listed (kJ/mol)
C=C/C=C/[C@@H](OC=C)OC(F)(F)F: 0.0
C=C/C=C\[C@@H](OC=C)OC(F)(F)F: 6.5

### C10H8F2N2O2

O=[N+]([O-])c1ccc(/C=C\C=N/C(F)F)cc1: 30.0
O=[N+]([O-])c1ccc(/C=C\C=N\C(F)F)cc1: 13.0
O=[N+]([O-])c1ccc(/C=C/C=N/C(F)F)cc1: 0.0
O=[N+]([O-])c1ccc(/C=C/C=N\C(F)F)cc1: 16.4

### C12H15NO2S

C=C[C@@H](N/C=C\Oc1ccccc1)[S@](C)=O: 3.3
C=C[C@@H](N/C=C/Oc1ccccc1)[S@](C)=O: 9.4
C=C[C@@H](N/C=C\Oc1ccccc1)[S@@](C)=O: 0.0
C=C[C@@H](N/C=C/Oc1ccccc1)[S@@](C)=O: 15.4

### C11H18O3

CC(=O)CC(=O)/C=C\[C@@H](O)C(C)(C)C: 7.0
CC(=O)CC(=O)/C=C/[C@@H](O)C(C)(C)C: 0.0